Computed bond dissociation enthalpies (isolated molecules, 298.15 K, machine-learned potential, ±0.017 eV):

CCNCF

bond	radicals formed	bond dissociation enthalpy (eV)
C-C	[CH3] (methyl radical) + [CH2]NCF	3.661
C-N	[CH2]C (ethyl radical) + [NH]CF	3.718
C-N	CC[NH] + [CH2]F	3.988
C-H	C[CH]NCF + [H] (hydrogen atom)	4.056
C-H	CCN[CH]F + [H] (hydrogen atom)	4.297
N-H	CC[N]CF + [H] (hydrogen atom)	4.315
C-H	[CH2]CNCF + [H] (hydrogen atom)	4.411
C-F	[CH2]NCC + [F] (fluorine atom)	4.875

CCNCN

bond	radicals formed	bond dissociation enthalpy (eV)
C-N	CC[NH] + [CH2]N	3.378
C-N	[CH2]NCC + [NH2] (amino radical)	3.496
C-N	[CH2]C (ethyl radical) + [NH]CN	3.535
C-C	[CH3] (methyl radical) + [CH2]NCN	3.570
C-H	CCN[CH]N + [H] (hydrogen atom)	3.966
C-H	C[CH]NCN + [H] (hydrogen atom)	3.974
N-H	CC[N]CN + [H] (hydrogen atom)	4.062
N-H	CCNC[NH] + [H] (hydrogen atom)	4.319
C-H	[CH2]CNCN + [H] (hydrogen atom)	4.425

CCNCN(C)C

bond	radicals formed	bond dissociation enthalpy (eV)
C-N	[CH2]NCC + C[N]C	3.220
C-N	CC[NH] + [CH2]N(C)C	3.326
C-N	CCNC[N]C + [CH3] (methyl radical)	3.388
C-C	[CH3] (methyl radical) + [CH2]NCN(C)C	3.570
C-N	[CH2]C (ethyl radical) + CN(C)C[NH]	3.579
C-H	CCN[CH]N(C)C + [H] (hydrogen atom)	3.975
C-H	C[CH]NCN(C)C + [H] (hydrogen atom)	3.986
C-H	[CH2]N(C)CNCC + [H] (hydrogen atom)	3.992
N-H	CC[N]CN(C)C + [H] (hydrogen atom)	4.094
C-H	[CH2]CNCN(C)C + [H] (hydrogen atom)	4.401